Deprotonation enthalpies of CC(CC=O)C[N+](=O)[O-] (calculated, gas phase, 298.15 K, ±2 kJ/mol)

| ion formed | atom | deprotonation enthalpy (kJ/mol) |
| --- | --- | --- |
| CC([CH-][N+](=O)[O-])CC=O | C | 1460 |
| CC([CH-]C=O)C[N+](=O)[O-] | C | 1463 |